## Spider of single atoms of C and O, C23O16, computed

Start (Å):
C (1.43, -0.00, -0.08); C (0.82, 1.04, -0.05); C (-0.42, 1.26, -0.00); C (-1.11, 0.40, 0.10); C (-1.14, -0.55, -0.06); C (-0.23, -1.19, 0.10); C (0.70, -1.05, -0.02); O (2.41, 1.00, 0.64); O (3.32, 1.42, 1.08); O (4.01, 1.75, 0.03); O (4.80, 2.05, -0.85); C (1.02, 2.31, 0.70); C (1.37, 3.34, 0.91); C (1.63, 4.10, 0.02); C (1.90, 4.86, -0.89); O (-0.95, 2.28, 0.63); O (-1.40, 3.42, 1.09); O (-1.65, 4.02, 0.01); O (-2.09, 4.70, -0.96); C (-2.31, 1.01, 0.73); C (-3.26, 1.31, 1.12); C (-4.10, 1.72, 0.12); C (-4.92, 1.99, -0.87); O (-2.36, -0.95, 0.53); O (-3.39, -1.42, 1.02); O (-4.06, -1.77, 0.08); O (-4.90, -1.98, -0.79); C (-1.01, -2.32, 0.63); C (-1.34, -3.32, 1.00); C (-1.66, -4.09, -0.01); C (-2.04, -4.90, -0.89); O (0.95, -2.29, 0.58); O (1.41, -3.33, 1.03); O (1.80, -4.06, -0.03); O (2.06, -4.89, -0.72); C (2.37, -0.96, 0.58); C (3.33, -1.38, 1.04); C (4.08, -1.66, 0.07); C (4.85, -2.00, -0.75)

Relaxed: C23O6 and 5 O2 (oxygen)
Energy released: 101.1 eV, ±2%

Relaxed positions (Å):
C 0.88 -0.58 0.79
C 0.49 0.82 0.45
C -0.75 1.45 0.85
C -2.06 0.87 0.87
C -2.27 -0.51 0.54
C -1.44 -1.59 0.48
C -0.04 -1.66 0.75
O 3.14 2.56 2.33
O 4.12 2.55 3.03
O 5.95 2.95 0.42
O 6.72 2.20 -0.13
C 1.42 1.57 -0.19
C 2.32 2.12 -0.86
C 3.24 2.73 -1.56
C 4.13 3.31 -2.29
O -0.80 2.74 1.18
O 0.29 3.47 1.14
O -1.28 2.67 -1.95
O -2.40 3.11 -1.86
C -3.16 1.64 1.14
C -4.20 2.30 1.35
C -5.27 3.00 1.57
C -6.34 3.69 1.80
O -3.56 -0.84 0.30
O -3.60 -2.27 0.04
O -2.95 -3.39 -2.93
O -3.52 -2.38 -3.28
C -2.29 -2.72 0.20
C -2.03 -4.01 0.08
C -1.80 -5.26 -0.09
C -1.58 -6.53 -0.27
O 0.33 -2.93 0.86
O 1.59 -3.21 1.12
O 0.10 -2.24 -2.31
O 0.30 -3.43 -2.46
C 2.20 -0.78 1.05
C 3.42 -0.62 1.28
C 4.70 -0.54 1.54
C 5.94 -0.41 1.86

## Spring of single atoms of P, P24

Start (Å):
P 2.12 1.72 0.39
P 0.66 2.48 0.76
P -1.07 2.55 1.12
P -2.24 1.33 1.46
P -2.59 -0.24 1.71
P -1.89 -1.74 2.21
P -0.54 -2.71 2.47
P 1.14 -2.31 2.85
P 2.33 -1.23 3.27
P 2.57 0.48 3.39
P 1.73 1.95 3.87
P 0.24 2.60 4.28
P -1.31 2.33 4.65
P -2.52 0.99 4.95
P -2.50 -0.69 5.38
P -1.59 -2.10 5.64
P -0.00 -2.68 6.00
P 1.57 -2.03 6.54
P 2.52 -0.71 6.86
P 2.49 0.94 7.09
P 1.45 2.29 7.51
P -0.25 2.69 7.90
P -1.79 2.00 8.21
P -2.62 0.63 8.55

Relaxed: P24
Energy released: 65.4 eV, ±2%

Relaxed positions (Å):
P 1.33 -0.05 1.29
P -0.16 1.38 0.75
P -0.64 3.19 1.79
P -2.75 2.78 1.62
P -2.94 0.75 2.35
P -1.31 -0.50 1.47
P -1.20 -1.84 3.26
P 0.74 -2.79 3.77
P 2.64 -1.54 3.68
P 2.38 0.56 3.03
P 0.87 1.23 4.50
P 0.22 3.27 3.87
P -1.68 3.00 4.99
P -2.77 1.07 4.50
P -1.97 -0.91 5.11
P -0.12 -0.73 6.31
P 0.32 -2.97 5.92
P 2.27 -2.67 6.86
P 3.37 -1.38 5.71
P 2.37 1.99 5.91
P 1.12 2.58 7.45
P -0.69 1.79 6.56
P -1.99 1.15 8.23
P -1.45 -0.82 8.13

## Table of single atoms of H, Na and O, Na16H2O4

Start (Å):
Na (-3.51, -2.31, -0.05); Na (-1.97, -2.40, 0.02); Na (-0.17, -2.32, -0.02); Na (1.57, -2.39, -0.10); Na (3.22, -2.34, -0.00); Na (3.57, -1.05, -0.16); Na (3.44, 0.55, -0.06); Na (3.59, 2.43, 0.09); Na (1.78, 2.27, 0.03); Na (0.06, 2.35, 0.02); Na (-1.43, 2.35, -0.01); Na (-3.21, 2.30, 0.03); Na (-3.55, 1.08, 0.02); Na (-3.59, -0.77, 0.04); O (-3.48, -2.30, -1.80); O (-3.52, -2.32, -3.54); H (-3.45, 2.36, -1.81); H (-3.44, 2.35, -3.51); Na (3.52, -2.42, -1.78); Na (3.53, -2.42, -3.62); O (3.51, 2.40, -1.75); O (3.63, 2.32, -3.48)

Relaxed: Na16O4 and H2
Energy released: 1652 kcal/mol, ±2%

Heated to 2200 K, 1.5 ps at each temperature: Na14O4, H2 and 2 Na

## Wheel of single atoms of C, H, N and O, C4H8N4O11

Start (Å):
C 3.77 -0.01 0.01
H 3.56 1.23 -0.07
O 2.86 2.34 -0.10
C 1.96 3.43 0.03
C 0.65 3.71 0.07
H -0.76 3.79 -0.00
H -1.91 3.34 -0.04
O -2.98 2.49 0.14
O -3.59 1.33 0.05
N -3.95 -0.00 -0.01
H -3.57 -1.20 -0.03
H -2.88 -2.33 -0.01
N -1.88 -3.29 -0.04
O -0.65 -3.66 0.15
O 0.69 -3.76 -0.02
N 2.01 -3.47 0.06
O 2.85 -2.43 0.02
O 3.63 -1.23 -0.11
O -2.64 -0.11 0.08
C -1.40 0.02 -0.05
N -0.09 0.11 0.01
O 1.40 -0.13 0.05
O 2.51 -0.05 0.04
H -0.03 -2.56 0.07
H -0.06 -1.28 0.06
O -0.07 1.21 0.04
H -0.04 2.54 -0.10

Relaxed: CHN2O2, CHO3, C2H2O, HO2, HNO and 2 other small pieces
Energy released: 1273 kcal/mol, ±2%

Relaxed positions (Å):
C 2.40 -0.85 -0.53
H 3.32 -0.33 -0.81
O 3.42 2.10 -1.18
C 2.57 2.89 -1.16
C 1.60 3.77 -1.13
H 1.85 4.82 -1.06
H -2.88 4.12 0.05
O -3.57 4.43 0.68
O -4.05 3.30 1.19
N -3.16 -1.30 -1.04
H -3.04 -2.13 -0.44
H -0.27 -2.67 0.84
N -1.30 -2.87 0.94
O -1.51 -3.28 2.06
O 1.25 -4.69 1.00
N 2.42 -4.80 0.76
O 3.04 -4.96 -0.24
O 2.26 -1.92 -0.05
O -2.63 -0.35 -0.17
C -2.52 0.82 -0.76
N -2.11 1.91 -0.76
O 0.15 -0.50 -0.52
O 1.33 0.02 -0.84
H 0.76 -2.20 2.98
H 1.25 -1.82 2.57
O -1.78 3.08 -0.92
H 0.57 3.43 -1.16

Heated to 2200 K, 1.5 ps at each temperature: C2H2O, CHO2, HO2, 2 HNO, NO2 and 3 other small pieces